Proton affinities of CC(=O)Nc1ccc2ccc(C(N)=O)cc2n1, calculated (gas phase, 298.15 K, ±0.6 kcal/mol)

ion formed: atom, proton affinity (kcal/mol)
CC(=O)Nc1ccc2ccc(C(N)=O)cc2[nH+]1: N, 232.4
CC(=O)Nc1ccc2ccc(C(N)=[OH+])cc2n1: O, 215.7